Reaction energies, computed (isolated molecules, 298.15 K, ±0.7 kcal/mol):

reaction,type,heat of reaction (kcal/mol)
CC(C)(C)C(CSCCl)C(=O)O + Cl (hydrogen chloride) → CSCC(C(=O)O)C(C)(C)C + ClCl (chlorine),reverse of the chlorination of a saturated carbon,28.0
CCCCC[N+](=O)[O-] + FC(F)F (fluoroform) → O=[N+]([O-])CCCCC(F)(F)F + C (methane),reverse of the exchange of groups with methane,-9.4
CS(=O)C(N)(Cl)C(=O)O + Cl (hydrogen chloride) → CS(=O)C(N)C(=O)O + ClCl (chlorine),reverse of the chlorination of a saturated carbon,28.0
O=C(Cc1ccc(Cl)cc1)Nc1cccc(S)c1 + Cl (hydrogen chloride) → O=C(Cc1ccccc1)Nc1cccc(S)c1 + ClCl (chlorine),reverse of the chlorination of the aromatic ring,28.9